Conformers, computed (isolated molecules, atoms numbered as in the SMILES, hydrogens last, machine-learned potential, ±0.1 kcal/mol)

CNCNC(C)=O

conformer: shape | energy above the lowest (kcal/mol)
1: C1-N2-C3-N4 -59°; N2-C3-N4-C5 98°; C3-N4-C5-C6 179° | 0.00
2: C1-N2-C3-N4 -179°; N2-C3-N4-C5 -74°; C3-N4-C5-C6 175° | 0.19
3: C1-N2-C3-N4 77°; N2-C3-N4-C5 -108°; C3-N4-C5-C6 176° | 0.31
4: C1-N2-C3-N4 178°; N2-C3-N4-C5 72°; C3-N4-C5-C6 12° | 2.66

CNCOC

1: C1-N2-C3-O4 -54°; N2-C3-O4-C5 -67° | 0.00
2: C1-N2-C3-O4 61°; N2-C3-O4-C5 -178° | 0.01
3: C1-N2-C3-O4 -76°; N2-C3-O4-C5 -67° | 1.13
4: C1-N2-C3-O4 -174°; N2-C3-O4-C5 69° | 1.86
5: C1-N2-C3-O4 77°; N2-C3-O4-C5 -174° | 3.28

COC(=O)CNCC(C)=O

1: C1-O2-C3-O4 6°; O2-C3-C5-N6 92°; C3-C5-N6-C7 56°; C5-N6-C7-C8 -84°; N6-C7-C8-C9 163° | 0.00
2: C1-O2-C3-O4 1°; O2-C3-C5-N6 -171°; C3-C5-N6-C7 65°; C5-N6-C7-C8 -161°; N6-C7-C8-C9 -166° | 0.51
3: C1-O2-C3-O4 -1°; O2-C3-C5-N6 164°; C3-C5-N6-C7 165°; C5-N6-C7-C8 -68°; N6-C7-C8-C9 173° | 1.18
4: C1-O2-C3-O4 -1°; O2-C3-C5-N6 -168°; C3-C5-N6-C7 84°; C5-N6-C7-C8 -56°; N6-C7-C8-C9 -89° | 1.47
5: C1-O2-C3-O4 0°; O2-C3-C5-N6 -170°; C3-C5-N6-C7 -73°; C5-N6-C7-C8 -153°; N6-C7-C8-C9 -165° | 1.58